## Computed deprotonation enthalpies (gas phase, 298.15 K, ±0.6 kcal/mol)

### NC1(CCO)CC2(S)CCCC2S1

ion formed,atom,deprotonation enthalpy (kcal/mol)
NC1(CCO)CC2([S-])CCCC2S1,S,339.7
NC1(CC[O-])CC2(S)CCCC2S1,O,364.7

### NC1(CCO)CCC1

ion formed,atom,deprotonation enthalpy (kcal/mol)
NC1(CC[O-])CCC1,O,369.7
[NH-]C1(CCO)CCC1,N,374.9

### NC1(CNc2cccc(CCO)c2)OCCS1

ion formed,atom,deprotonation enthalpy (kcal/mol)
NC1(C[N-]c2cccc(CCO)c2)OCCS1,N,354.0
NC1(CNc2cccc(CC[O-])c2)OCCS1,O,363.8

### NC1(CSc2cnc[nH]2)OCCC1C=O

ion formed,atom,deprotonation enthalpy (kcal/mol)
NC1(CSc2cnc[nH]2)OCC[C-]1C=O,C,335.8
NC1(CSc2cnc[n-]2)OCCC1C=O,N,342.5